Bonds broken and formed, computed (isolated molecules, 298.15 K, bond dissociation enthalpies in kcal/mol, ±0.4 kcal/mol)

CNc1conn1 + [H][H] → Nc1conn1 + C: ΔH -18.6 kcal/mol
  broken: N-C in CNc1conn1 70.3, H-H in [H][H] 104.1
  formed: N-H in Nc1conn1 88.3, C-H in C 104.7